Reaction enthalpies from bond strengths, calculated (isolated molecules, 298.15 K, bond dissociation enthalpies in kJ/mol, from a machine-learned potential, ±2 kJ/mol)

NC(=O)C1CCC(S)C1 + Br -> NC(=O)C1CCC(Br)C1 + S
Broken: C-S in NC(=O)C1CCC(S)C1 306.6, Br-H in Br 364.7
Formed: C-Br in NC(=O)C1CCC(Br)C1 295.4, S-H in S 380.5
ΔH = 671.3 - 675.9 = -4.6 kJ/mol